Proton affinity by substituent (computed, gas phase, 298.15 K, ±0.5 kcal/mol)

{"substituent": "tert-butyl", "molecule": "CC(C)(C)c1nc([N+](=O)[O-])cs1", "product": "CC(C)(C)c1[nH+]c([N+](=O)[O-])cs1", "proton_affinity_kcal_per_mol": 211.6}
{"substituent": "carboxy", "molecule": "O=C(O)c1nc([N+](=O)[O-])cs1", "product": "O=C(O)c1[nH+]c([N+](=O)[O-])cs1", "proton_affinity_kcal_per_mol": 198.9}
{"substituent": "H", "molecule": "O=[N+]([O-])c1cscn1", "product": "O=[N+]([O-])c1csc[nH+]1", "proton_affinity_kcal_per_mol": 201.4}
{"substituent": "trifluoromethyl", "molecule": "O=[N+]([O-])c1csc(C(F)(F)F)n1", "product": "O=[N+]([O-])c1csc(C(F)(F)F)[nH+]1", "proton_affinity_kcal_per_mol": 193.0}
{"substituent": "hydroxymethyl", "molecule": "O=[N+]([O-])c1csc(CO)n1", "product": "O=[N+]([O-])c1csc(CO)[nH+]1", "proton_affinity_kcal_per_mol": 208.2}
{"substituent": "acetoxy", "molecule": "CC(=O)Oc1nc([N+](=O)[O-])cs1", "product": "CC(=O)Oc1[nH+]c([N+](=O)[O-])cs1", "proton_affinity_kcal_per_mol": 208.4}
{"substituent": "bromo", "molecule": "O=[N+]([O-])c1csc(Br)n1", "product": "O=[N+]([O-])c1csc(Br)[nH+]1", "proton_affinity_kcal_per_mol": 199.4}
{"substituent": "methylsulfonyl", "molecule": "CS(=O)(=O)c1nc([N+](=O)[O-])cs1", "product": "CS(=O)(=O)c1[nH+]c([N+](=O)[O-])cs1", "proton_affinity_kcal_per_mol": 196.1}
{"substituent": "methylthio", "molecule": "CSc1nc([N+](=O)[O-])cs1", "product": "CSc1[nH+]c([N+](=O)[O-])cs1", "proton_affinity_kcal_per_mol": 208.1}
{"substituent": "nitro", "molecule": "O=[N+]([O-])c1csc([N+](=O)[O-])n1", "product": "O=[N+]([O-])c1csc([N+](=O)[O-])[nH+]1", "proton_affinity_kcal_per_mol": 187.5}
{"substituent": "ethynyl", "molecule": "C#Cc1nc([N+](=O)[O-])cs1", "product": "C#Cc1[nH+]c([N+](=O)[O-])cs1", "proton_affinity_kcal_per_mol": 203.9}
{"substituent": "vinyl", "molecule": "C=Cc1nc([N+](=O)[O-])cs1", "product": "C=Cc1[nH+]c([N+](=O)[O-])cs1", "proton_affinity_kcal_per_mol": 207.2}